Molecules relaxed and distorted, calculated positions (Å). Atoms in the order of the SMILES, hydrogens last

# C=C(C)c1cccnc1[N+](=O)[O-]

Relaxed:
20
positions
C -1.898 -1.355 0.161
C -1.167 -0.339 0.621
C -1.404 0.324 1.944
C -0.033 0.184 -0.180
C -0.051 1.456 -0.751
C 1.028 1.888 -1.509
C 2.110 1.033 -1.685
N 2.159 -0.189 -1.152
C 1.120 -0.552 -0.430
N 1.248 -1.889 0.186
O 1.251 -1.923 1.408
O 1.332 -2.847 -0.562
H -1.688 -1.818 -0.793
H -2.722 -1.748 0.740
H -2.283 -0.089 2.432
H -1.545 1.399 1.823
H -0.539 0.179 2.591
H -0.916 2.089 -0.610
H 1.031 2.867 -1.964
H 2.968 1.331 -2.270

1.268 eV higher:
20
positions
C -1.733 -1.278 0.046
C -1.167 -0.339 0.621
C -1.404 0.324 1.944
C -0.033 0.184 -0.180
C -0.051 1.456 -0.751
C 1.028 1.888 -1.509
C 2.110 1.033 -1.685
N 2.159 -0.189 -1.152
C 1.120 -0.552 -0.430
N 1.248 -1.889 0.186
O 1.251 -1.923 1.408
O 1.332 -2.847 -0.562
H -1.688 -1.818 -0.793
H -2.722 -1.748 0.740
H -2.283 -0.089 2.432
H -1.545 1.399 1.823
H -0.539 0.179 2.591
H -0.916 2.089 -0.610
H 1.031 2.867 -1.964
H 2.968 1.331 -2.270

# COC(=O)C[C@@H](Br)C(C)=O

0.485 eV higher:
19
positions
C -0.545 1.478 -3.009
O 0.441 1.375 -2.019
C 0.198 0.389 -1.160
O -0.655 -0.399 -1.219
C 1.292 0.350 -0.065
C 0.926 -0.713 0.967
Br 2.340 -0.835 2.294
C -0.330 -0.288 1.759
C -1.140 -1.396 2.444
O -0.691 0.905 1.756
H -0.562 0.573 -3.642
H -1.486 1.671 -2.583
H -0.266 2.360 -3.579
H 2.253 0.060 -0.580
H 1.436 1.310 0.355
H 0.761 -1.706 0.588
H -1.592 -2.009 1.597
H -0.401 -2.068 2.941
H -1.838 -1.013 3.084

Relaxed:
19
positions
C -0.554 1.496 -3.020
O 0.426 1.387 -1.978
C 0.229 0.371 -1.137
O -0.682 -0.416 -1.230
C 1.294 0.319 -0.072
C 0.905 -0.699 0.972
Br 2.331 -0.879 2.295
C -0.345 -0.291 1.746
C -1.108 -1.397 2.413
O -0.684 0.868 1.781
H -0.560 0.595 -3.626
H -1.539 1.648 -2.590
H -0.255 2.355 -3.610
H 2.243 0.055 -0.537
H 1.399 1.306 0.374
H 0.784 -1.692 0.549
H -1.593 -1.989 1.635
H -0.434 -2.054 2.961
H -1.859 -0.982 3.076

# FC(F)(F)C1CC1

Relaxed:
12
positions
F -0.922 -0.198 -1.714
C -0.934 -0.901 -0.573
F -0.591 -2.159 -0.881
F -2.204 -0.939 -0.148
C -0.028 -0.320 0.455
C 1.249 0.330 0.014
C 0.120 1.169 0.536
H -0.028 -0.888 1.373
H 1.443 0.365 -1.046
H 2.113 0.183 0.641
H -0.430 1.760 -0.180
H 0.210 1.597 1.521

0.198 eV higher:
12
positions
F -0.961 -0.215 -1.736
C -0.940 -0.874 -0.535
F -0.575 -2.176 -0.906
F -2.189 -0.991 -0.144
C -0.036 -0.308 0.439
C 1.243 0.306 0.028
C 0.119 1.177 0.532
H -0.037 -0.913 1.371
H 1.449 0.353 -1.049
H 2.142 0.152 0.643
H -0.421 1.791 -0.172
H 0.234 1.605 1.532

# N#CCCNC(=O)[C@@H](N)c1cccs1

Relaxed:
25
positions
N 2.086 3.128 0.731
C 2.591 2.089 0.664
C 3.163 0.746 0.597
C 2.200 -0.285 1.193
N 0.922 -0.278 0.521
C 0.800 -0.781 -0.724
O 1.719 -1.338 -1.303
C -0.548 -0.566 -1.425
N -0.813 -1.765 -2.201
C -1.682 -0.268 -0.495
C -2.073 0.950 -0.004
C -3.140 0.848 0.930
C -3.534 -0.446 1.119
S -2.622 -1.542 0.171
H 3.355 0.493 -0.445
H 4.111 0.732 1.132
H 2.030 -0.081 2.247
H 2.647 -1.271 1.090
H 0.135 0.197 0.929
H -0.385 0.330 -2.040
H 0.056 -2.080 -2.616
H -1.475 -1.572 -2.940
H -1.614 1.881 -0.306
H -3.599 1.691 1.423
H -4.328 -0.810 1.749

5.534 eV higher:
25
positions
N 1.914 3.020 0.865
C 2.555 2.141 0.566
C 3.236 0.693 0.539
C 2.336 -0.255 1.195
N 0.888 -0.209 0.523
C 0.694 -0.698 -0.738
O 1.719 -1.367 -1.431
C -0.580 -0.714 -1.343
N -0.814 -1.867 -2.306
C -1.598 -0.262 -0.578
C -2.210 0.987 -0.062
C -3.121 0.839 0.954
C -3.539 -0.399 1.109
S -2.658 -1.539 -0.016
H 3.203 0.273 -0.546
H 4.286 0.658 0.974
H 2.092 -0.040 2.200
H 2.555 -1.310 1.063
H 0.162 0.176 0.893
H -0.413 0.380 -1.990
H 0.126 -2.036 -2.519
H -1.530 -1.396 -2.895
H -1.681 2.018 -0.164
H -3.478 1.568 1.378
H -4.291 -0.664 1.826